Computed positions (Å) and forces (meV/Å, ±9), one bond to hydrogen stretched or pressed. Atoms in the order of the SMILES, hydrogens last

molecule,bond,relaxed length (Å),length (Å),"force on H, away from its neighbour (meV/Å)",energy above the relaxed shape (meV)
C=CC(C=C)S/C=C/c1ccc(C#N)cc1,C10–H26,1.082,0.995,3906,156

C=CC(C=C)S/C=C/c1ccc(C#N)cc1:

Positions:
C1 3.131 0.886 -0.838
C2 2.830 1.562 0.271
C3 2.523 0.911 1.580
C4 3.348 1.481 2.693
C5 4.092 0.742 3.511
S6 0.770 1.203 2.051
C7 -0.055 0.501 0.688
C8 -1.307 0.026 0.769
C9 -2.084 -0.494 -0.356
C10 -3.329 -1.080 -0.099
C11 -4.102 -1.610 -1.121
C12 -3.634 -1.562 -2.434
C13 -4.420 -2.113 -3.499
N14 -5.054 -2.561 -4.359
C15 -2.396 -0.974 -2.711
C16 -1.637 -0.444 -1.684
H17 3.176 -0.196 -0.837
H18 3.353 1.395 -1.763
H19 2.785 2.645 0.259
H20 2.677 -0.167 1.516
H21 3.311 2.559 2.809
H22 4.677 1.195 4.297
H23 4.135 -0.335 3.411
H24 0.494 0.518 -0.246
H25 -1.800 0.007 1.734
H26 -3.663 -1.118 0.838
H27 -5.059 -2.061 -0.909
H28 -2.042 -0.933 -3.731
H29 -0.690 0.020 -1.920

Forces:
C1 -2 -23 36
C2 1 -16 5
C3 4 -24 -22
C4 -22 46 -18
C5 25 -31 21
S6 -6 0 -2
C7 6 3 1
C8 -9 -6 4
C9 1 -20 -132
C10 1264 142 -3553
C11 114 48 -49
C12 -31 -28 -17
C13 2 5 10
N14 -3 0 -6
C15 21 18 27
C16 -9 -1 19
H17 0 11 -3
H18 3 15 -21
H19 -3 12 -4
H20 -3 20 6
H21 2 -17 -4
H22 1 -2 2
H23 -1 9 2
H24 -3 -3 6
H25 0 8 10
H26 -1311 -151 3676
H27 -41 -18 11
H28 -5 0 2
H29 7 4 -9